Conformers, computed (isolated molecules, atoms numbered as in the SMILES, hydrogens last, ±0.1 kcal/mol)

C1CNCCCN(CC[C@@]23CCC[C@@H]2[C@@H]2CSCC[C@H]2N3)C1

conformer  shape                                                                                                   relative energy (kcal/mol)
1          C6-N7-C8-C9 163°; N7-C8-C9-C10 -178°; C8-C9-C10-C11 -51°; C14 on C15 equatorial; N21 on C20 equatorial  0.00
2          C6-N7-C8-C9 68°; N7-C8-C9-C10 157°; C8-C9-C10-C11 68°; C14 on C15 equatorial; N21 on C20 equatorial     0.62
3          C6-N7-C8-C9 68°; N7-C8-C9-C10 162°; C8-C9-C10-C11 -174°; C14 on C15 equatorial; N21 on C20 equatorial   0.67
4          C6-N7-C8-C9 -82°; N7-C8-C9-C10 175°; C8-C9-C10-C11 69°; C14 on C15 equatorial; N21 on C20 equatorial    2.65
5          C6-N7-C8-C9 79°; N7-C8-C9-C10 84°; C8-C9-C10-C11 -62°; C14 on C15 equatorial; N21 on C20 equatorial     2.65

C1CNCCCOC1

conformer  shape                    relative energy (kcal/mol)
1          differs in other angles  0.00
2          differs in other angles  1.59
3          differs in other angles  3.44